# Computed effects of one substituent (isolated molecules, 298.15 K, ±0.5 kcal/mol)

## Bond dissociation enthalpy

substituent,molecule,product,bond dissociation enthalpy (kcal/mol)
aminomethyl,CS(=O)(=O)c1cccc2ccc(CN)cc12,CS(=O)(=O)c1cccc2[c]cc(CN)cc12 + [H],113.0
H,1-methylsulfonylnaphthalene (CS(=O)(=O)c1cccc2ccccc12),CS(=O)(=O)c1cccc2[c]cccc12 + [H],113.2
methoxycarbonyl,COC(=O)c1ccc2cccc(S(C)(=O)=O)c2c1,COC(=O)c1c[c]c2cccc(S(C)(=O)=O)c2c1 + [H],113.4
hydroxy,CS(=O)(=O)c1cccc2ccc(O)cc12,CS(=O)(=O)c1cccc2[c]cc(O)cc12 + [H],113.4
chloro,CS(=O)(=O)c1cccc2ccc(Cl)cc12,CS(=O)(=O)c1cccc2[c]cc(Cl)cc12 + [H],113.5

substituent,molecule,product,bond dissociation enthalpy (kcal/mol)
fluoro,NC(=O)C(O)C(=O)OCF,NC(=O)C(O)C([O])=O + [CH2]F,95.1
methoxycarbonyl,COC(=O)COC(=O)C(O)C(N)=O,[CH2]C(=O)OC + NC(=O)C(O)C([O])=O,86.1
chloro,NC(=O)C(O)C(=O)OCCl,NC(=O)C(O)C([O])=O + [CH2]Cl,87.6
methylthio,CSCOC(=O)C(O)C(N)=O,[CH2]SC + NC(=O)C(O)C([O])=O,84.3
acetoxy,CC(=O)OCOC(=O)C(O)C(N)=O,[CH2]OC(C)=O + NC(=O)C(O)C([O])=O,92.2

## Proton affinity

substituent,molecule,product,proton affinity (kcal/mol)
nitro,O=C(O)CC(O)C[N+](=O)[O-],O=C(O)CC([OH2+])C[N+](=O)[O-],198.5
azidocarbonyl,[N-]=[N+]=NC(=O)CC(O)CC(=O)O,[N-]=[N+]=NC(=O)CC([OH2+])CC(=O)O,209.2
formyl,O=CCC(O)CC(=O)O,O=CCC([OH2+])CC(=O)O,206.2
hydroxy,O=C(O)CC(O)CO,O=C(O)CC([OH2+])CO,203.5
tert-butyl,CC(C)(C)CC(O)CC(=O)O,CC(C)(C)CC([OH2+])CC(=O)O,206.1